Computed positions (Å) and forces (kJ/mol/Å, ±0.9), distorted molecules. Atoms in the order of the SMILES, hydrogens last

## CC(=O)c1cccc(C(=O)O)c1

Energy above the relaxed shape: 282.8 kJ/mol

20
positions, forces
C -2.255 -1.439 -1.320 -747.6 600.7 -62.7
C -2.335 -0.205 -0.255 22.5 -429.6 -350.9
O -3.360 0.225 0.117 -314.3 130.8 90.3
C -1.110 0.232 0.207 631.6 -259.4 -193.1
C -1.011 1.195 1.099 -295.0 292.1 321.2
C 0.132 1.600 1.694 421.1 -66.3 -155.6
C 1.400 1.086 1.104 -455.7 131.5 144.7
C 1.369 0.174 0.077 200.5 -67.2 126.8
C 2.670 -0.453 -0.383 -85.3 -190.0 -284.0
O 2.591 -1.338 -1.328 175.0 374.7 429.2
O 3.846 0.067 0.277 -436.4 -57.5 -93.1
C 0.183 -0.398 -0.254 -354.2 23.4 -191.6
H -1.833 -2.193 -0.918 289.7 -512.4 239.8
H -1.868 -1.097 -2.228 86.7 27.5 -121.0
H -3.452 -1.629 -1.515 297.3 10.2 43.7
H -1.988 1.632 1.472 116.2 -48.8 -52.3
H 0.172 2.344 2.472 -2.0 -2.9 6.6
H 2.259 1.410 1.541 236.0 78.5 81.2
H 4.492 -0.399 -0.184 227.3 -116.4 -105.6
H 0.193 -1.169 -1.079 -13.2 81.1 126.2

## C=C/C=C/C=C\CF

Energy above the relaxed shape: 123.0 kJ/mol

17
positions, forces
C -1.122 1.087 3.400 3.4 3.5 -12.8
C -0.729 0.314 2.379 6.1 -30.0 -6.8
C -0.386 0.826 1.070 -141.2 424.8 325.4
C -0.009 0.257 0.011 107.0 -1029.3 -25.5
C 0.349 0.574 -1.259 50.6 272.7 -247.9
C 0.704 -0.132 -2.345 -5.7 -32.0 25.8
C 0.796 -1.615 -2.432 -3.1 -8.2 4.4
F 2.022 -1.972 -2.986 1.8 3.4 -1.8
H -1.369 0.665 4.363 0.8 -1.5 -2.2
H -1.205 2.160 3.288 0.3 -1.7 -0.1
H -0.655 -0.759 2.518 1.2 -1.3 -3.6
H -0.453 1.900 0.923 -23.6 47.0 57.6
H 0.060 -1.025 0.206 -15.7 312.5 -51.5
H 0.303 1.654 -1.352 19.5 31.3 -67.5
H 0.937 0.395 -3.261 -0.3 4.7 5.9
H 0.024 -2.018 -3.091 0.2 1.6 0.1
H 0.721 -2.099 -1.462 -1.4 2.7 0.5

## C=C[C@H](Cl)OC(=O)COC(F)(F)F

Energy above the relaxed shape: 39.4 kJ/mol

19
positions, forces
C -3.447 -0.842 1.289 84.5 -109.5 -96.0
C -2.587 -1.288 0.336 -56.2 208.5 25.1
C -1.809 -0.282 -0.550 -72.3 -219.9 155.2
Cl -2.343 -0.446 -2.213 -7.7 8.6 -55.4
O -0.450 -0.662 -0.439 19.2 128.5 -30.5
C 0.415 0.406 -0.659 93.9 -323.3 15.7
O 0.103 1.518 -0.815 -53.9 191.2 -21.4
C 1.829 -0.211 -0.719 -98.3 216.5 122.2
O 2.782 0.821 -0.795 68.0 73.0 91.0
C 3.290 1.259 0.426 -207.2 -76.1 -165.2
F 2.257 1.594 1.276 157.0 -11.1 -76.2
F 3.987 0.300 0.969 35.2 -61.2 104.7
F 4.084 2.251 0.169 -14.9 77.2 34.0
H -3.607 0.205 1.480 1.9 14.3 0.0
H -4.004 -1.570 1.870 6.2 23.6 -0.9
H -2.450 -2.328 0.121 10.0 -28.3 -5.9
H -1.978 0.725 -0.228 6.6 47.4 2.9
H 1.905 -0.761 -1.594 12.8 -106.4 -158.0
H 1.966 -0.840 0.130 15.1 -53.0 58.6

## COC(=O)C/C(=N/O)c1ccc(C#N)cc1

Energy above the relaxed shape: 193.6 kJ/mol

26
positions, forces
C -3.120 -1.038 -2.603 34.6 -7.4 -30.7
O -2.984 -0.259 -1.407 -503.0 -166.9 76.3
C -1.973 0.356 -1.111 1054.7 -116.8 -901.8
O -0.889 0.225 -2.055 -481.3 84.5 467.6
C -1.751 1.170 -0.010 -103.8 157.6 298.1
C -0.351 1.573 0.334 22.9 -24.9 -41.3
N -0.116 2.830 0.290 -10.2 -2.4 -0.5
O 1.201 3.141 0.640 -9.3 -5.6 1.6
C 0.630 0.520 0.688 -0.7 -5.2 -2.8
C 0.320 -0.407 1.682 2.8 1.4 -2.2
C 1.210 -1.421 2.005 -0.7 -1.0 0.9
C 2.418 -1.520 1.316 -2.1 1.5 -0.6
C 3.335 -2.575 1.634 6.8 -7.9 2.2
N 4.074 -3.431 1.889 -5.4 6.7 -1.5
C 2.732 -0.601 0.311 -0.1 2.8 -1.8
C 1.843 0.415 0.003 -0.9 0.0 2.9
H -4.117 -1.459 -2.564 -1.5 8.6 14.2
H -3.001 -0.405 -3.478 9.1 6.5 12.8
H -2.370 -1.824 -2.626 5.2 14.2 8.7
H -2.218 0.604 0.797 -6.5 35.8 66.8
H -2.354 2.064 -0.173 -4.7 20.3 30.0
H 1.198 4.100 0.595 -1.0 -0.3 -0.8
H -0.616 -0.334 2.217 -1.7 -0.1 2.2
H 0.975 -2.134 2.781 0.0 -0.3 0.4
H 3.667 -0.692 -0.223 -1.7 0.0 1.0
H 2.076 1.124 -0.775 -1.5 -0.9 -1.8

## ClBCc1ccccc1

Energy above the relaxed shape: 781.6 kJ/mol

17
positions, forces
Cl -1.073 0.271 3.469 -172.2 -54.8 128.4
B 0.060 0.978 2.510 525.0 133.9 -416.1
C 1.304 0.013 1.706 -2138.7 -870.9 240.7
C 0.320 -0.072 0.155 -268.6 -947.3 1349.4
C 0.660 0.695 -0.657 195.7 891.1 -1633.3
C 0.145 0.731 -2.207 -558.3 -747.1 1156.2
C -0.951 -0.244 -2.296 516.1 363.3 213.5
C -1.277 -1.122 -1.309 43.8 -96.8 343.5
C -0.674 -1.052 -0.007 -113.1 -118.0 -120.2
H 0.351 2.188 2.061 -140.6 -149.9 134.2
H 1.968 0.485 1.558 1566.5 962.1 -330.2
H 1.056 -0.949 2.091 157.3 -84.3 22.9
H 1.457 1.277 -0.680 332.7 266.9 97.3
H 0.499 1.157 -2.954 313.5 414.3 -602.4
H -1.311 -0.252 -3.197 -251.6 -75.4 -471.3
H -1.938 -1.948 -1.502 -36.4 4.9 -7.3
H -0.915 -1.821 0.787 28.7 108.0 -105.3

## N#C[C@H]1N[C@H]1F

Energy above the relaxed shape: 139.5 kJ/mol

9
positions, forces
N 2.415 0.868 0.220 396.2 17.3 63.4
C 1.325 0.809 -0.046 -662.9 28.8 -24.6
C -0.200 0.686 -0.212 224.4 -214.7 -93.0
N -0.497 -0.694 -0.828 -440.3 355.9 33.6
C -0.879 -0.407 0.564 845.6 0.6 -540.0
F -0.046 -1.079 1.303 135.3 -103.4 310.8
H -0.758 1.426 -0.739 10.8 72.8 11.4
H 0.261 -1.245 -1.031 219.9 -141.6 41.6
H -1.766 -0.504 0.845 -729.0 -15.7 196.7